# Geometry and vibrations (calculated, gas phase, Å, at the energy minimum)

## Cc1cc(CCO/C=N\O)ccc1C=O, C11H13NO3

28
C11H13NO3
C -2.461 -1.056 0.738
C -1.141 -0.397 1.006
C -0.670 0.572 0.125
C 0.561 1.206 0.298
C 1.056 2.184 -0.731
C 1.746 1.485 -1.895
O 0.822 0.655 -2.596
C 0.867 -0.654 -2.306
N -0.041 -1.490 -2.610
O -1.127 -0.848 -3.231
C 1.348 0.867 1.396
C 0.896 -0.089 2.292
C -0.334 -0.724 2.111
C -0.708 -1.726 3.127
O -1.735 -2.367 3.157
H -3.159 -0.890 1.557
H -2.346 -2.135 0.649
H -2.887 -0.667 -0.184
H -1.270 0.822 -0.742
H 0.225 2.766 -1.129
H 1.767 2.879 -0.281
H 2.592 0.890 -1.543
H 2.108 2.215 -2.616
H 1.741 -1.039 -1.796
H -1.710 -1.588 -3.412
H 2.303 1.352 1.551
H 1.499 -0.355 3.152
H 0.057 -1.867 3.914

Frequencies (harmonic, cm-1): 23, 30, 53, 76, 83, 122, 171, 202, 218, 222, 249, 282, 335, 383, 394, 398, 430, 441, 478, 545, 559, 606, 634, 727, 736, 743, 787, 836, 875, 900, 918, 931, 943, 970, 998, 1019, 1033, 1064, 1066, 1074, 1153, 1180, 1192, 1226, 1232, 1264, 1308, 1319, 1341, 1351, 1377, 1392, 1415, 1423, 1427, 1453, 1483, 1484, 1493, 1511, 1538, 1616, 1660, 1732, 1752, 2913, 3037, 3050, 3051, 3103, 3116, 3124, 3135, 3166, 3172, 3183, 3187, 3846
Zero-point energy: 6.135 eV
Entropy at 298.15 K (vibrations below 60 cm^-1 counted as 60): 508.7 J/(mol K)
Rotational constants (GHz): 0.902, 0.425, 0.326

## Cc1cc(CCS(C)(=O)=O)c(O)nc1F, C9H12FNO3S

27
C9H12FNO3S
C 0.185 3.524 0.260
C 0.366 2.103 0.700
C 0.832 1.091 -0.135
C 0.982 -0.217 0.314
C 1.448 -1.331 -0.578
C 0.348 -2.316 -0.967
S -0.964 -1.601 -1.944
C -2.107 -0.927 -0.776
O -0.413 -0.515 -2.707
O -1.630 -2.682 -2.611
C 0.639 -0.449 1.644
O 0.753 -1.707 2.131
N 0.191 0.481 2.475
C 0.072 1.697 1.993
F -0.383 2.610 2.854
H 0.446 3.629 -0.790
H -0.846 3.848 0.393
H 0.814 4.198 0.841
H 1.062 1.317 -1.169
H 2.227 -1.902 -0.072
H 1.875 -0.908 -1.485
H -0.110 -2.791 -0.101
H 0.737 -3.099 -1.619
H -1.631 -0.132 -0.208
H -2.464 -1.724 -0.130
H -2.925 -0.533 -1.375
H 0.496 -1.664 3.059

Frequencies (harmonic, cm-1): 39, 45, 57, 86, 106, 143, 175, 198, 221, 265, 285, 294, 312, 332, 351, 377, 449, 458, 468, 488, 509, 515, 556, 606, 668, 701, 711, 744, 755, 783, 851, 911, 938, 950, 974, 987, 1016, 1046, 1071, 1133, 1162, 1181, 1194, 1232, 1255, 1290, 1334, 1336, 1350, 1370, 1371, 1388, 1425, 1452, 1460, 1464, 1466, 1478, 1491, 1502, 1521, 1664, 1669, 3050, 3058, 3061, 3069, 3116, 3117, 3132, 3140, 3166, 3178, 3187, 3794
Zero-point energy: 5.685 eV
Entropy at 298.15 K (vibrations below 60 cm^-1 counted as 60): 511.4 J/(mol K)
Rotational constants (GHz): 0.937, 0.352, 0.307

## Cc1cc(CN(C)[C@@H]2NC[C@@H]2F)ncc1S, C11H16FN3S

32
C11H16FN3S
C -1.794 -2.356 -2.862
C -0.535 -2.028 -2.121
C -0.427 -0.901 -1.322
C 0.762 -0.617 -0.652
C 0.877 0.614 0.208
N -0.133 0.586 1.263
C 0.221 -0.336 2.328
C -0.565 1.853 1.765
N -1.021 2.806 0.744
C -0.461 3.943 1.514
C 0.391 2.957 2.311
F 1.674 2.859 1.813
N 1.833 -1.408 -0.740
C 1.739 -2.498 -1.505
C 0.595 -2.854 -2.210
S 0.512 -4.307 -3.205
H -2.178 -3.333 -2.562
H -1.611 -2.399 -3.937
H -2.560 -1.609 -2.670
H -1.270 -0.232 -1.206
H 1.895 0.662 0.602
H 0.694 1.503 -0.393
H 1.120 -0.023 2.876
H 0.415 -1.319 1.902
H -0.607 -0.422 3.031
H -1.316 1.649 2.538
H -2.018 2.823 0.582
H 0.094 4.660 0.913
H -1.183 4.463 2.146
H 0.462 3.081 3.388
H 2.624 -3.123 -1.554
H 1.773 -4.690 -2.985

Frequencies (harmonic, cm-1): 6, 33, 53, 73, 100, 140, 146, 149, 188, 200, 212, 228, 238, 282, 316, 332, 374, 404, 418, 455, 461, 488, 549, 582, 631, 687, 721, 748, 785, 797, 854, 888, 916, 925, 936, 970, 978, 996, 1002, 1027, 1034, 1062, 1073, 1089, 1123, 1132, 1154, 1176, 1185, 1200, 1232, 1251, 1263, 1276, 1283, 1318, 1341, 1357, 1379, 1386, 1395, 1402, 1418, 1428, 1464, 1489, 1491, 1493, 1498, 1508, 1511, 1520, 1593, 1639, 2712, 2971, 2988, 3032, 3033, 3040, 3074, 3094, 3111, 3112, 3118, 3120, 3135, 3153, 3186, 3548
Zero-point energy: 7.121 eV
Entropy at 298.15 K (vibrations below 60 cm^-1 counted as 60): 539.6 J/(mol K)
Rotational constants (GHz): 1.270, 0.199, 0.186

## Cc1cc(CN)c(OCC(=O)Nc2cnccn2)cn1, C13H15N5O2

35
C13H15N5O2
C -4.534 0.536 -0.157
C -3.232 -0.007 0.350
C -2.587 -1.074 -0.278
C -1.390 -1.561 0.221
C -0.614 -2.649 -0.464
N 0.629 -2.086 -1.002
C -0.879 -0.953 1.369
O 0.274 -1.487 1.879
C 1.118 -0.619 2.608
C 1.736 0.497 1.775
O 2.152 1.496 2.330
N 1.796 0.242 0.439
C 2.241 1.115 -0.552
C 2.893 2.335 -0.295
N 3.292 3.121 -1.289
C 3.051 2.703 -2.534
C 2.415 1.498 -2.780
N 2.004 0.698 -1.795
C -1.565 0.121 1.925
N -2.716 0.584 1.429
H -4.836 0.047 -1.080
H -5.316 0.390 0.587
H -4.449 1.607 -0.334
H -3.017 -1.518 -1.167
H -1.248 -3.116 -1.222
H -0.340 -3.414 0.262
H 1.228 -2.818 -1.361
H 0.446 -1.447 -1.767
H 1.924 -1.243 2.989
H 0.618 -0.156 3.457
H 1.413 -0.643 0.083
H 3.077 2.657 0.716
H 3.374 3.341 -3.344
H 2.226 1.163 -3.791
H -1.186 0.640 2.795

Frequencies (harmonic, cm-1): 18, 34, 42, 60, 71, 85, 109, 123, 159, 187, 219, 234, 254, 269, 308, 340, 353, 374, 397, 424, 451, 473, 483, 511, 537, 541, 607, 614, 634, 646, 727, 738, 773, 774, 778, 861, 865, 880, 896, 917, 931, 944, 966, 978, 982, 994, 1021, 1028, 1042, 1061, 1063, 1086, 1095, 1164, 1180, 1184, 1208, 1245, 1259, 1266, 1296, 1304, 1306, 1311, 1331, 1334, 1378, 1398, 1416, 1439, 1448, 1486, 1497, 1500, 1502, 1510, 1533, 1575, 1606, 1617, 1639, 1653, 1663, 1754, 3019, 3049, 3079, 3094, 3122, 3130, 3136, 3175, 3178, 3188, 3199, 3244, 3250, 3494, 3586
Zero-point energy: 7.619 eV
Entropy at 298.15 K (vibrations below 60 cm^-1 counted as 60): 571.7 J/(mol K)
Rotational constants (GHz): 0.494, 0.230, 0.213